Isomers, computed (isolated molecules, 298.15 K)

C7H15BO3 (±0.9 kJ/mol)

isomer: enthalpy above the lowest of these (kJ/mol)
CO[C@@H]1CCCC[C@@H]1B(O)O: 0.0
CO[C@@H]1CCCC[C@H]1B(O)O: 16.5

C5H7NO4 (±1.9 kJ/mol)

NC(=O)COC(=O)CC=O: 0.0
CN(C)C(=O)C(=O)C(=O)O: 47.1
O=C(O)[C@@H]1CC(=O)N(O)C1: 101.6
CC(=O)C/C(=N\O)C(=O)O: 144.8
C/C(O)=C/C(=O)C[N+](=O)[O-]: 306.5

C6H10O4S (±0.9 kJ/mol)

COC(=O)/C(C)=C/S(C)(=O)=O: 0.0
COC(=O)/C(C)=C\S(C)(=O)=O: 1.5